**Calculated reaction energies (gas phase, 298.15 K, ±3 kJ/mol)**

reaction	heat of reaction (kJ/mol)	ΔG (kJ/mol)	log10 K
CCN=C(COC(C)=O)OC + chlorine, ClCl = COC(COC(C)=O)=NC(C)Cl + hydrogen chloride, Cl	-141	-136	23.9
CCN=C(COC(C)=O)OC + methane, C = CCN=C(C)OC + methyl acetate, COC(C)=O	4	-10	1.7
CN=C(CC(F)F)OC + hydrogen, [H][H] = CNC(CC(F)F)OC	-61	-23	4.0
CN=C(CC1CO1)OC + chlorine, ClCl = CN=C(CC1OC1Cl)OC + hydrogen chloride, Cl	-127	-123	21.5
CN=C(CC1CO1)OC + water, O = CN=C(CC(O)CO)OC	-101	-53	9.4